Geometry (computed, gas phase, Å, at the energy minimum):

32
C15H14N2O
H -3.48 -1.09 -0.68
H -0.52 2.19 -2.01
C -2.40 0.38 -1.77
O -2.78 1.43 -2.21
N 1.67 -1.43 2.76
C 0.60 0.39 -1.67
H 3.47 0.19 0.13
H 0.19 -1.32 -2.96
H 3.01 2.61 0.37
C 0.50 -1.16 2.05
C 2.60 0.63 -0.34
C 0.34 1.75 -1.54
C -0.02 0.14 2.01
H -3.55 0.54 -0.01
H 0.25 -3.17 1.33
H 1.76 -2.39 3.06
C 2.34 1.99 -0.20
C -1.13 0.43 1.23
H 1.84 -0.80 3.53
H -1.71 -2.64 -0.05
C -1.24 -1.85 0.53
C 1.22 2.55 -0.81
H 0.46 0.92 2.58
C 1.74 -0.16 -1.09
H 1.03 3.61 -0.71
C -0.30 -0.52 -2.41
N -1.57 -0.50 -2.47
C -1.76 -0.56 0.47
C -0.13 -2.15 1.31
H 1.94 -1.22 -1.21
H -1.50 1.44 1.20
C -2.89 -0.21 -0.45
SMILES: Nc1ccc(CC(=O)/N=C\c2ccccc2)cc1